## Effects of one substituent (computed, gas phase, 298.15 K, ±0.5 kcal/mol)

### Bond dissociation enthalpy

substituent	molecule	product	bond dissociation enthalpy (kcal/mol)
phenyl	O=[N+]([O-])c1cccc(CCc2ccccc2)c1	O=[N+]([O-])c1c[c]cc(CCc2ccccc2)c1 + [H]	113.3
formyl	O=CCCc1cccc([N+](=O)[O-])c1	O=CCCc1c[c]cc([N+](=O)[O-])c1 + [H]	113.4
acetyl	CC(=O)CCc1cccc([N+](=O)[O-])c1	CC(=O)CCc1c[c]cc([N+](=O)[O-])c1 + [H]	113.3
cyclopropyl	O=[N+]([O-])c1cccc(CCC2CC2)c1	O=[N+]([O-])c1c[c]cc(CCC2CC2)c1 + [H]	113.3
nitro	O=[N+]([O-])CCc1cccc([N+](=O)[O-])c1	O=[N+]([O-])CCc1c[c]cc([N+](=O)[O-])c1 + [H]	113.7
vinyl	C=CCCc1cccc([N+](=O)[O-])c1	C=CCCc1c[c]cc([N+](=O)[O-])c1 + [H]	113.3
cyano	N#CCCc1cccc([N+](=O)[O-])c1	N#CCCc1c[c]cc([N+](=O)[O-])c1 + [H]	113.7
mercapto	O=[N+]([O-])c1cccc(CCS)c1	O=[N+]([O-])c1c[c]cc(CCS)c1 + [H]	113.4
carbamoyl	NC(=O)CCc1cccc([N+](=O)[O-])c1	NC(=O)CCc1c[c]cc([N+](=O)[O-])c1 + [H]	113.3
trifluoromethyl	O=[N+]([O-])c1cccc(CCC(F)(F)F)c1	O=[N+]([O-])c1c[c]cc(CCC(F)(F)F)c1 + [H]	113.6
hydroxy	O=[N+]([O-])c1cccc(CCO)c1	O=[N+]([O-])c1c[c]cc(CCO)c1 + [H]	113.4
hydroxymethyl	O=[N+]([O-])c1cccc(CCCO)c1	O=[N+]([O-])c1c[c]cc(CCCO)c1 + [H]	113.2
acetoxy	CC(=O)OCCc1cccc([N+](=O)[O-])c1	CC(=O)OCCc1c[c]cc([N+](=O)[O-])c1 + [H]	113.4
methyl	CCCc1cccc([N+](=O)[O-])c1	CCCc1c[c]cc([N+](=O)[O-])c1 + [H]	113.3
isopropyl	CC(C)CCc1cccc([N+](=O)[O-])c1	CC(C)CCc1c[c]cc([N+](=O)[O-])c1 + [H]	113.2
amino	NCCc1cccc([N+](=O)[O-])c1	NCCc1c[c]cc([N+](=O)[O-])c1 + [H]	113.3
methoxycarbonyl	COC(=O)CCc1cccc([N+](=O)[O-])c1	COC(=O)CCc1c[c]cc([N+](=O)[O-])c1 + [H]	113.3
ethyl	CCCCc1cccc([N+](=O)[O-])c1	CCCCc1c[c]cc([N+](=O)[O-])c1 + [H]	113.3
benzyl	O=[N+]([O-])c1cccc(CCCc2ccccc2)c1	O=[N+]([O-])c1c[c]cc(CCCc2ccccc2)c1 + [H]	113.2
ethynyl	C#CCCc1cccc([N+](=O)[O-])c1	C#CCCc1c[c]cc([N+](=O)[O-])c1 + [H]	113.4
bromo	O=[N+]([O-])c1cccc(CCBr)c1	O=[N+]([O-])c1c[c]cc(CCBr)c1 + [H]	113.5
tert-butyl	CC(C)(C)CCc1cccc([N+](=O)[O-])c1	CC(C)(C)CCc1c[c]cc([N+](=O)[O-])c1 + [H]	113.2
dimethylamino	CN(C)CCc1cccc([N+](=O)[O-])c1	CN(C)CCc1c[c]cc([N+](=O)[O-])c1 + [H]	113.3
methylsulfonyl	CS(=O)(=O)CCc1cccc([N+](=O)[O-])c1	CS(=O)(=O)CCc1c[c]cc([N+](=O)[O-])c1 + [H]	113.7
methylthio	CSCCc1cccc([N+](=O)[O-])c1	CSCCc1c[c]cc([N+](=O)[O-])c1 + [H]	113.4
carboxy	O=C(O)CCc1cccc([N+](=O)[O-])c1	O=C(O)CCc1c[c]cc([N+](=O)[O-])c1 + [H]	113.4
aminomethyl	NCCCc1cccc([N+](=O)[O-])c1	NCCCc1c[c]cc([N+](=O)[O-])c1 + [H]	113.1
fluoro	O=[N+]([O-])c1cccc(CCF)c1	O=[N+]([O-])c1c[c]cc(CCF)c1 + [H]	113.5
chloro	O=[N+]([O-])c1cccc(CCCl)c1	O=[N+]([O-])c1c[c]cc(CCCl)c1 + [H]	113.5
acetamido	CC(=O)NCCc1cccc([N+](=O)[O-])c1	CC(=O)NCCc1c[c]cc([N+](=O)[O-])c1 + [H]	113.3
methoxy	COCCc1cccc([N+](=O)[O-])c1	COCCc1c[c]cc([N+](=O)[O-])c1 + [H]	113.2
H	CCc1cccc([N+](=O)[O-])c1	CCc1c[c]cc([N+](=O)[O-])c1 + [H]	113.3

substituent	molecule	product	bond dissociation enthalpy (kcal/mol)
methoxy	COCNC(=O)OCC(C)C	COC[NH] + CC(C)CO[C]=O	102.5
nitro	CC(C)COC(=O)NC[N+](=O)[O-]	CC(C)CO[C]=O + [NH]C[N+](=O)[O-]	101.4
tert-butyl	CC(C)COC(=O)NCC(C)(C)C	CC(C)CO[C]=O + CC(C)(C)C[NH]	101.6
ethyl	CCCNC(=O)OCC(C)C	CCC[NH] + CC(C)CO[C]=O	101.4
hydroxymethyl	CC(C)COC(=O)NCCO	CC(C)CO[C]=O + [NH]CCO	101.3
methylsulfonyl	CC(C)COC(=O)NCS(C)(=O)=O	CC(C)CO[C]=O + CS(=O)(=O)C[NH]	102.8
cyclopropyl	CC(C)COC(=O)NCC1CC1	CC(C)CO[C]=O + [NH]CC1CC1	101.4
chloro	CC(C)COC(=O)NCCl	CC(C)CO[C]=O + [NH]CCl	101.4
acetyl	CC(=O)CNC(=O)OCC(C)C	CC(=O)C[NH] + CC(C)CO[C]=O	102.0
vinyl	C=CCNC(=O)OCC(C)C	C=CC[NH] + CC(C)CO[C]=O	101.5
mercapto	CC(C)COC(=O)NCS	CC(C)CO[C]=O + [NH]CS	101.5
methoxycarbonyl	COC(=O)CNC(=O)OCC(C)C	COC(=O)C[NH] + CC(C)CO[C]=O	101.3
H	CNC(=O)OCC(C)C	C[NH] + CC(C)CO[C]=O	101.1
carbamoyl	CC(C)COC(=O)NCC(N)=O	CC(C)CO[C]=O + [NH]CC(N)=O	100.5
methyl	CCNC(=O)OCC(C)C	CC[NH] + CC(C)CO[C]=O	101.4
methylthio	CSCNC(=O)OCC(C)C	CSC[NH] + CC(C)CO[C]=O	101.8
aminomethyl	CC(C)COC(=O)NCCN	CC(C)CO[C]=O + [NH]CCN	101.5
benzyl	CC(C)COC(=O)NCCc1ccccc1	CC(C)CO[C]=O + [NH]CCc1ccccc1	102.6
hydroxy	CC(C)COC(=O)NCO	CC(C)CO[C]=O + [NH]CO	102.8
fluoro	CC(C)COC(=O)NCF	CC(C)CO[C]=O + [NH]CF	100.9
phenyl	CC(C)COC(=O)NCc1ccccc1	CC(C)CO[C]=O + [NH]Cc1ccccc1	101.8
acetoxy	CC(=O)OCNC(=O)OCC(C)C	CC(=O)OC[NH] + CC(C)CO[C]=O	104.0
trifluoromethyl	CC(C)COC(=O)NCC(F)(F)F	CC(C)CO[C]=O + [NH]CC(F)(F)F	102.1
ethynyl	C#CCNC(=O)OCC(C)C	C#CC[NH] + CC(C)CO[C]=O	101.0
amino	CC(C)COC(=O)NCN	CC(C)CO[C]=O + [NH]CN	101.9
cyano	CC(C)COC(=O)NCC#N	CC(C)CO[C]=O + N#CC[NH]	101.3
bromo	CC(C)COC(=O)NCBr	CC(C)CO[C]=O + [NH]CBr	101.6
formyl	CC(C)COC(=O)NCC=O	CC(C)CO[C]=O + [NH]CC=O	101.9
acetamido	CC(=O)NCNC(=O)OCC(C)C	CC(=O)NC[NH] + CC(C)CO[C]=O	103.9
isopropyl	CC(C)CNC(=O)OCC(C)C	CC(C)C[NH] + CC(C)CO[C]=O	101.6
dimethylamino	CC(C)COC(=O)NCN(C)C	CC(C)CO[C]=O + CN(C)C[NH]	102.2
carboxy	CC(C)COC(=O)NCC(=O)O	CC(C)CO[C]=O + [NH]CC(=O)O	101.1

### Proton affinity

substituent	molecule	product	proton affinity (kcal/mol)
bromo	CCCC(=O)N(C)CBr	CCCC(=[OH+])N(C)CBr	212.5
ethynyl	C#CCN(C)C(=O)CCC	C#CCN(C)C(=[OH+])CCC	219.3
4-aminophenyl	CCCC(=O)N(C)Cc1ccc(N)cc1	CCCC(=[OH+])N(C)Cc1ccc(N)cc1	225.3
2-oxopropyl	CCCC(=O)N(C)CCC(C)=O	CCCC(=[OH+])N(C)CCC(C)=O	229.2
benzyl	CCCC(=O)N(C)CCc1ccccc1	CCCC(=[OH+])N(C)CCc1ccccc1	226.2
formyl	CCCC(=O)N(C)CC=O	CCCC(=[OH+])N(C)CC=O	218.4
acetyl	CCCC(=O)N(C)CC(C)=O	CCCC(=[OH+])N(C)CC(C)=O	221.0
isopropyl	CCCC(=O)N(C)CC(C)C	CCCC(=[OH+])N(C)CC(C)C	223.0
cyano	CCCC(=O)N(C)CC#N	CCCC(=[OH+])N(C)CC#N	209.7
H	CCCC(=O)N(C)C	CCCC(=[OH+])N(C)C	221.1
nitro	CCCC(=O)N(C)C[N+](=O)[O-]	CCCC(=[OH+])N(C)C[N+](=O)[O-]	207.0
tert-butyl	CCCC(=O)N(C)CC(C)(C)C	CCCC(=[OH+])N(C)CC(C)(C)C	223.2
fluoro	CCCC(=O)N(C)CF	CCCC(=[OH+])N(C)CF	211.7
2-furyl	CCCC(=O)N(C)Cc1ccco1	CCCC(=[OH+])N(C)Cc1ccco1	223.2
amino	CCCC(=O)N(C)CN	CCCC(=[OH+])N(C)CN	225.8
phenoxy	CCCC(=O)N(C)COc1ccccc1	CCCC(=[OH+])N(C)COc1ccccc1	217.5
cyclopropyl	CCCC(=O)N(C)CC1CC1	CCCC(=[OH+])N(C)CC1CC1	222.9
carboxy	CCCC(=O)N(C)CC(=O)O	CCCC(=[OH+])N(C)CC(=O)O	217.9
methylsulfonyl	CCCC(=O)N(C)CS(C)(=O)=O	CCCC(=[OH+])N(C)CS(C)(=O)=O	215.5
acetamido	CCCC(=O)N(C)CNC(C)=O	CCCC(=[OH+])N(C)CNC(C)=O	227.9
methyl	CCCC(=O)N(C)CC	CCCC(=[OH+])N(C)CC	222.6
methylthio	CCCC(=O)N(C)CSC	CCCC(=[OH+])N(C)CSC	219.2
vinyl	C=CCN(C)C(=O)CCC	C=CCN(C)C(=[OH+])CCC	220.8
carbamoyl	CCCC(=O)N(C)CC(N)=O	CCCC(=[OH+])N(C)CC(N)=O	223.2
ethyl	CCCC(=O)N(C)CCC	CCCC(=[OH+])N(C)CCC	222.9
trifluoromethyl	CCCC(=O)N(C)CC(F)(F)F	CCCC(=[OH+])N(C)CC(F)(F)F	212.9
mercapto	CCCC(=O)N(C)CS	CCCC(=[OH+])N(C)CS	216.4
trifluoromethoxy	CCCC(=O)N(C)COC(F)(F)F	CCCC(=[OH+])N(C)COC(F)(F)F	210.7
chloro	CCCC(=O)N(C)CCl	CCCC(=[OH+])N(C)CCl	212.6
hydroxymethyl	CCCC(=O)N(C)CCO	CCCC(=[OH+])N(C)CCO	225.0
phenyl	CCCC(=O)N(C)Cc1ccccc1	CCCC(=[OH+])N(C)Cc1ccccc1	222.7
acetoxy	CCCC(=O)N(C)COC(C)=O	CCCC(=[OH+])N(C)COC(C)=O	223.7
hydroxy	CCCC(=O)N(C)CO	CCCC(=[OH+])N(C)CO	215.8
methoxycarbonyl	CCCC(=O)N(C)CC(=O)OC	CCCC(=[OH+])N(C)CC(=O)OC	221.7
dimethylamino	CCCC(=O)N(C)CN(C)C	CCCC(=[OH+])N(C)CN(C)C	230.6